## Calculated acidities of CC(=O)CC=CCC1CC1 (gas phase, 298.15 K, ±0.02 eV)

ion formed             atom  deprotonation enthalpy (eV)
CC(=O)[CH-]C=CCC1CC1   C     15.346
[CH2-]C(=O)CC=CCC1CC1  C     15.850